Vibrations of C1CC[C@H]2CC[C@H](Cc3nnon3)[C@@H]2NC1, C11H18N4O, computed (gas phase, harmonic)

Vibrational wavenumbers, cm⁻¹: 31, 55, 69, 88, 133, 159, 195, 213, 282, 290, 310, 347, 359, 364, 426, 455, 507, 539, 633, 647, 655, 706, 726, 756, 770, 795, 811, 833, 865, 906, 924, 926, 936, 945, 983, 1001, 1003, 1029, 1050, 1059, 1068, 1081, 1092, 1100, 1129, 1140, 1167, 1200, 1223, 1226, 1246, 1253, 1270, 1283, 1313, 1314, 1320, 1332, 1341, 1343, 1350, 1368, 1375, 1396, 1399, 1402, 1411, 1415, 1463, 1476, 1482, 1489, 1496, 1499, 1507, 1511, 1515, 1603, 2929, 3006, 3016, 3018, 3024, 3032, 3044, 3048, 3054, 3060, 3067, 3070, 3072, 3085, 3090, 3106, 3110, 3526
Zero-point energy: 776.0 kJ/mol
Entropy at 298.15 K (vibrations below 60 cm^-1 counted as 60): 488.8 J/(mol K)
Rotational constants (GHz): 0.896, 0.382, 0.301